Heats of reaction (computed, isolated molecules, 298.15 K, ±5 kJ/mol)

reaction	type	ΔH (kJ/mol)
O=S(=O)(NC1CCCNCC1)c1cccc2ccnnc12 + nitric acid, O[N+](=O)[O-] ⇌ O=[N+]([O-])c1cc(S(=O)(=O)NC2CCCNCC2)c2nnccc2c1 + water, O	nitration of the aromatic ring with nitric acid	-109